## Bond dissociation enthalpies (computed, isolated molecules, 298.15 K, some bonds left out, ±2 kJ/mol)

### CC(=O)OC(C=O)CN(C)C

bond	radicals formed	bond dissociation enthalpy (kJ/mol)
C-C	[CH3] + CN(C)CC(C=O)O[C]=O	399.2
C-O	C[C]=O + CN(C)CC([O])C=O	393.3
C-O	CC([O])=O + CN(C)C[CH]C=O	329.4
C-C	CC(=O)O[CH]CN(C)C + [CH]=O	338.4
C-C	CC(=O)O[CH]C=O + [CH2]N(C)C	298.4
C-N	[CH2]C(C=O)OC(C)=O + C[N]C	334.3
C-N	C[N]CC(C=O)OC(C)=O + [CH3]	328.5
C-H	[CH2]C(=O)OC(C=O)CN(C)C + [H]	416.1
C-H	CC(=O)O[C](C=O)CN(C)C + [H]	373.5
C-H	CC(=O)OC([C]=O)CN(C)C + [H]	377.0
C-H	CC(=O)OC([CH]N(C)C)C=O + [H]	384.5
C-H	[CH2]N(C)CC(C=O)OC(C)=O + [H]	393.4

### CS(=O)C1C=CNC=C1

bond	radicals formed	bond dissociation enthalpy (kJ/mol)
C-S	[CH3] + O=[S]C1C=CNC=C1	232.9
C-S	C[S]=O + [CH]1C=CNC=C1	125.4
C-H	CS(=O)[C]1C=CNC=C1 + [H]	310.4
C-H	CS(=O)C1[C]=CNC=C1 + [H]	478.5
C-H	CS(=O)C1C=[C]NC=C1 + [H]	475.4